# Binding of pairs of molecules, computed (isolated molecules, best geometry found, against the relaxed molecules far apart, ±0.4 kJ/mol)

pair,energy gained on contact (kJ/mol)
C[SiH2]CO with Cl,28.0
O=COC[SiH3] with c1ccoc1,16.8
CN(C)C with O=S=O,55.5
C1CN1 with CN,20.9
N#CCN=C=N with CC#N,35.3
CC[C@@H](N)C#N with NC=O,43.0
C=C with OO,15.3
O=C(O)CNCl with c1ccccc1,18.6
c1cn[nH]c1 with CCl,24.1
O=C(S)CCO with COC=O,15.0
[Cl-] with C=CC=O,60.8
C/C(O)=C/F with F,31.7